## Calculated bond lengths and angles (isolated molecules, atoms numbered as in the SMILES, hydrogens last)

### NCc1nccc(C(F)(F)F)n1

bond: length (Å)
N1-C2: 1.448
C2-C3: 1.511
C3:N4: 1.341
N4:C5: 1.329
C5:C6: 1.391
C6:C7: 1.380
C7-C8: 1.512
C8-F9: 1.331
C8-F10: 1.336
C8-F11: 1.332
C7:N12: 1.331
N12:C3: 1.332

angle: value (degrees)
N1-C2-C3: 116.5
C2-C3-N4: 116.7
C2-C3-N12: 117.7
N4-C3-N12: 125.5
C3-N4-C5: 116.6
N4-C5-C6: 122.6
C5-C6-C7: 115.5
C6-C7-C8: 121.9
C6-C7-N12: 123.3
C8-C7-N12: 114.8
C7-C8-F9: 111.2
C7-C8-F10: 111.2
C7-C8-F11: 111.1
F9-C8-F10: 107.7

### NCc1nccc(C2CC2)n1

bond: length (Å)
N1-C2: 1.450
C2-C3: 1.513
C3:N4: 1.333
N4:C5: 1.336
C5:C6: 1.382
C6:C7: 1.394
C7-C8: 1.474
C8-C9: 1.511
C9-C10: 1.490
C7:N11: 1.337
N11:C3: 1.335
C10-C8: 1.511

angle: value (degrees)
N1-C2-C3: 116.4
C2-C3-N4: 117.6
C2-C3-N11: 116.2
N4-C3-N11: 126.2
C3-N4-C5: 115.8
N4-C5-C6: 122.7
C5-C6-C7: 117.1
C6-C7-C8: 121.5
C6-C7-N11: 120.7
C8-C7-N11: 117.8
C7-C8-C9: 118.5
C7-C8-C10: 118.6
C9-C8-C10: 59.1
C8-C9-C10: 60.5

### Nc1ccnc(Br)n1

bond: length (Å)
N1-C2: 1.358
C2:C3: 1.404
C3:C4: 1.374
C4:N5: 1.345
N5:C6: 1.318
C6-Br7: 1.890
C6:N8: 1.324
N8:C2: 1.337

angle: value (degrees)
N1-C2-C3: 122.3
N1-C2-N8: 116.5
C3-C2-N8: 121.2
C2-C3-C4: 116.5
C3-C4-N5: 123.4
C4-N5-C6: 114.0
N5-C6-Br7: 115.7
N5-C6-N8: 129.3
Br7-C6-N8: 115.0
C6-N8-C2: 115.6

### Nc1ccnc(C(=O)O)n1

bond: length (Å)
N1-C2: 1.354
C2:C3: 1.407
C3:C4: 1.373
C4:N5: 1.343
N5:C6: 1.330
C6-C7: 1.519
C7=O8: 1.195
C7-O9: 1.337
C6:N10: 1.325
N10:C2: 1.336

angle: value (degrees)
N1-C2-C3: 122.1
N1-C2-N10: 116.6
C3-C2-N10: 121.3
C2-C3-C4: 116.9
C3-C4-N5: 122.5
C4-N5-C6: 115.4
N5-C6-C7: 115.0
N5-C6-N10: 127.8
C7-C6-N10: 117.2
C6-C7-O8: 123.8
C6-C7-O9: 112.8
O8-C7-O9: 123.4
C6-N10-C2: 116.1